# Conformers of OB(O)CC[C@@H](O)Cl, calculated (isolated molecules, atoms numbered as in the SMILES, hydrogens last, ±0.4 kJ/mol)

{"conformer": "1", "shape": "H9-O1-B2-O3 -3°; O1-B2-O3-H10 175°; O1-B2-C4-C5 147°; B2-C4-C5-C6 82°; C4-C5-C6-O7 -63°; hydrogen bond O3-H···O7 1.85 Å", "relative_energy_kj_per_mol": 0.00}
{"conformer": "2", "shape": "H9-O1-B2-O3 179°; O1-B2-O3-H10 1°; O1-B2-C4-C5 162°; B2-C4-C5-C6 -73°; C4-C5-C6-O7 54°; hydrogen bond O7-H···O3 2.16 Å", "relative_energy_kj_per_mol": 0.92}
{"conformer": "3", "shape": "H9-O1-B2-O3 3°; O1-B2-O3-H10 -178°; O1-B2-C4-C5 51°; B2-C4-C5-C6 71°; C4-C5-C6-O7 -52°", "relative_energy_kj_per_mol": 5.51}